Geometry, calculated (isolated molecules, Å, at the energy minimum)

CC(C)(C)COC(=O)[C@@H](N)S(C)(=O)=O, C8H17NO4S

Rotational constants (GHz): 1.135, 0.385, 0.346

31
C8H17NO4S
S 1.762 1.712 -1.410
C -2.708 -1.372 1.875
H 1.735 0.607 -3.497
O 0.824 -0.499 0.968
H 4.093 0.229 -1.738
H 0.603 1.980 -3.377
C 1.307 -0.715 -0.247
C 2.437 0.240 -0.569
H -0.093 -1.576 2.407
O 0.751 2.286 -0.569
C -0.317 -1.285 1.383
N 3.451 -0.432 -1.323
C -1.467 0.776 2.203
H -2.826 -2.268 1.263
H 2.834 0.677 0.348
H -0.382 -2.169 0.752
H -1.975 -0.932 -0.760
C 0.991 1.096 -2.875
C -1.925 -0.062 -0.103
O 0.920 -1.541 -1.037
H -3.658 -0.838 1.875
H -1.178 0.633 -0.486
H -2.889 0.446 -0.133
O 2.905 2.486 -1.803
C -1.603 -0.470 1.332
H -1.234 0.508 3.235
H -2.402 1.336 2.202
H 3.035 -1.016 -2.036
H 0.188 0.417 -2.608
H -0.680 1.429 1.827
H -2.498 -1.682 2.900

C#CC[C@@](O)(C#N)[Si](C)(C)C, C8H13NOSi

Rotational constants (GHz): 1.388, 0.696, 0.617

24
C8H13NOSi
H -2.344 -4.610 -0.354
H 1.646 0.612 2.117
Si 0.464 1.058 -0.011
C 0.099 -1.796 -0.295
C 1.948 0.811 1.088
H 1.597 0.391 -2.123
H -0.904 2.361 1.574
H -1.462 2.583 -0.086
H 0.066 1.217 -2.439
H 2.567 1.710 1.091
C -1.643 -3.812 -0.345
H 2.573 -0.016 0.750
H 0.929 -1.998 0.384
C -1.045 -0.646 1.553
H -0.014 3.425 0.481
H 1.494 2.139 -1.963
O -1.767 -0.274 -0.683
C -0.637 -0.516 0.144
C -0.816 -2.936 -0.324
C -0.576 2.492 0.542
C 0.950 1.207 -1.801
H 0.507 -1.634 -1.293
H -2.311 -1.071 -0.684
N -1.322 -0.698 2.677

C=C/C=C/N(C)C[C@@H]1CO1, C8H13NO

Rotational constants (GHz): 3.213, 0.542, 0.524

23
C8H13NO
H 0.232 -1.369 1.186
H 2.219 -0.467 -1.551
C 1.286 -0.761 -1.067
C -2.229 0.524 3.688
H 1.675 1.770 -1.095
C 0.203 -0.804 -2.111
C 0.168 -0.299 1.013
H 1.126 2.164 0.544
H -0.798 -1.016 -1.747
H 1.421 -1.758 -0.644
H -2.372 1.591 3.582
C 0.514 -1.106 -3.506
H -1.289 -1.220 3.015
H -2.770 0.022 4.476
H 1.542 -1.301 -3.784
H -0.244 -1.546 -4.140
C -1.408 -0.150 2.871
C -0.651 0.442 1.788
C 0.926 1.555 -0.337
H -0.754 1.507 1.626
N 1.009 0.155 0.021
H -0.055 1.829 -0.738
O 0.249 0.237 -3.093

C=C/C=C\N(C)C[C@@H]1CO1, C8H13NO

Rotational constants (GHz): 3.065, 0.594, 0.575

23
C8H13NO
H 0.502 -0.376 -2.469
H -1.815 -0.051 -1.404
H 0.669 -1.877 -0.929
H 0.432 -3.016 3.535
H -2.799 1.604 -3.016
H 1.601 0.991 1.231
H 0.396 -0.117 2.574
C 0.839 1.192 0.481
H 0.540 -2.852 1.118
H 1.094 2.112 -0.041
H 0.821 1.336 -2.161
C 0.450 -1.189 2.466
C 0.659 -1.198 -0.084
C -1.181 0.740 -1.791
C 0.296 0.453 -1.790
H -0.124 1.345 0.975
C 0.389 -1.936 3.580
C -1.763 1.705 -2.720
H -1.116 2.222 -3.418
C 0.554 -1.769 1.140
O -1.558 2.048 -1.347
H 0.294 -1.480 4.553
N 0.818 0.112 -0.483

CC(C)[C@@H](c1nc[nH]c1S(=O)(=O)Nc1cnn[nH]1)[C@H](O)NN, C10H18N8O3S

Rotational constants (GHz): 0.359, 0.232, 0.186

40
C10H18N8O3S
H 1.021 2.068 3.469
H -3.186 -1.160 -1.428
H 0.468 -2.702 1.390
N 5.020 -0.491 0.010
H 5.047 0.934 -1.580
N 1.383 2.230 1.379
O 0.407 -1.986 0.751
H -1.569 -2.604 -0.856
H -2.576 -4.240 0.774
C -0.970 -1.560 0.755
H -4.173 0.294 -1.366
C 3.116 0.017 -0.992
N -0.137 0.835 2.174
N 2.925 -0.884 -0.005
H 2.119 2.915 1.316
N -1.821 -2.523 0.123
O 0.283 2.127 -2.211
H 2.038 -1.287 0.302
H -0.639 -0.303 -0.947
N 2.024 0.493 -1.736
C -1.032 -0.197 0.070
C -2.486 0.351 -0.019
C -2.551 1.873 0.087
C -3.150 -0.078 -1.324
O 2.358 2.960 -1.139
C 0.773 1.740 2.475
H -2.607 0.343 -2.172
C 4.466 0.268 -0.970
H -3.044 -0.076 0.818
H -1.972 2.342 -0.711
N -1.676 -3.783 0.786
C 0.820 1.590 0.299
H -3.587 2.198 -0.015
H 2.079 0.410 -2.743
C -0.118 0.725 0.809
H -2.179 2.234 1.044
H -1.020 -4.376 0.291
H -1.291 -1.464 1.792
S 1.363 1.946 -1.299
N 4.073 -1.182 0.598

CC[C@@H]1CO[C@@H](S)[C@@H](NCC[C@@H]2CSN[C@@]2(N)F)[C@@H]1/C=N/O, C13H25FN4O2S2

Rotational constants (GHz): 0.366, 0.133, 0.118

47
C13H25FN4O2S2
H -1.939 -1.670 1.107
C -1.397 2.275 1.012
H 0.904 3.306 1.497
H -0.342 -1.791 0.371
O -0.071 1.863 5.210
N -0.485 1.564 3.903
H -1.277 2.836 1.942
H 1.350 -3.687 -2.362
C -1.147 0.789 1.288
H -1.853 0.461 2.051
C 0.856 2.707 0.576
H -0.167 -3.931 -1.755
C 0.475 1.059 3.235
H -0.866 2.232 5.600
C -1.952 -2.515 -3.493
H 4.777 1.378 0.620
H 2.896 1.938 2.156
N 0.591 -3.274 -1.839
S -3.072 2.615 0.461
C 0.198 -2.045 -2.409
H -1.950 -3.186 -0.821
C -1.976 -2.105 -0.985
N -1.413 0.037 0.070
S -0.599 -2.783 -4.706
F 0.880 -1.009 -1.767
C 1.300 1.280 0.858
C -1.312 -1.770 -2.318
H 1.251 0.731 -0.087
H -2.765 -1.943 -3.934
H -3.150 1.517 -0.302
H -1.408 -0.698 -2.500
N 0.590 -1.924 -3.807
C -1.358 -1.409 0.221
H -0.762 0.338 -0.645
H 2.923 0.226 1.786
O -0.465 2.748 0.050
H 3.637 0.724 -0.556
C 0.294 0.610 1.816
H 0.524 -0.462 1.820
H 0.554 -0.941 -4.057
C 3.759 1.457 0.241
H 1.443 0.922 3.713
H 3.649 2.448 -0.197
H 1.489 3.178 -0.172
H -3.028 -1.822 -1.053
C 2.744 1.214 1.351
H -2.333 -3.489 -3.189